**Computed conformers of CN(Cc1ccccc1)C(=O)C[S@](C)=O (isolated molecules, atoms numbered as in the SMILES, hydrogens last, machine-learned potential, ±0.4 kJ/mol)**

conformer,shape,relative energy (kJ/mol)
1,C1-N2-C3-C4 -69°; N2-C3-C4-C5 160°; C1-N2-C10-O11 178°; N2-C10-C12-S13 92°; C10-C12-S13-C14 59°,0.00
2,C1-N2-C3-C4 -88°; N2-C3-C4-C5 -5°; C1-N2-C10-O11 -5°; N2-C10-C12-S13 88°; C10-C12-S13-C14 48°,1.45
3,C1-N2-C3-C4 -83°; N2-C3-C4-C5 -82°; C1-N2-C10-O11 175°; N2-C10-C12-S13 85°; C10-C12-S13-C14 40°,3.22
4,C1-N2-C3-C4 72°; N2-C3-C4-C5 76°; C1-N2-C10-O11 -173°; N2-C10-C12-S13 83°; C10-C12-S13-C14 47°,3.41